**Heats of reaction (computed, isolated molecules, 298.15 K, ±0.4 to 1 kcal/mol)**

reaction                                                                                                                            type                                                   reaction enthalpy (kcal/mol)  ΔG (kcal/mol)  log10 K
CSc1ccc(CO)s1 + O[N+](=O)[O-] (nitric acid) -> CSc1cc([N+](=O)[O-])c(CO)s1 + O (water)                                              nitration of the aromatic ring with nitric acid        -30.0                         -27.8          20.4
CSc1ccc(CO)s1 + ClCl (chlorine) -> CSc1sc(CO)cc1Cl + Cl (hydrogen chloride)                                                         chlorination of the aromatic ring                      -28.0                         -27.4          20.1
CSc1ccc(CO)s1 + OO (hydrogen peroxide) -> CS(=O)c1ccc(CO)s1 + O (water)                                                             oxidation of the sulfur atom with hydrogen peroxide    -49.0                         -47.3          34.7
CSc1ccc(CO)s1 + C (methane) -> CO (methanol) + CSc1ccc(C)s1                                                                         exchange of groups with methane                        4.4                           2.2            -1.6
COc1ccc(-c2ccnc([N+](=O)[O-])n2)cc1 + O[N+](=O)[O-] (nitric acid) -> COc1ccc(-c2ccnc([N+](=O)[O-])n2)c([N+](=O)[O-])c1 + O (water)  nitration of the aromatic ring with nitric acid        -23.9                         -22.1          16.2
COc1ccc(-c2ccnc([N+](=O)[O-])n2)cc1 + O[N+](=O)[O-] (nitric acid) -> COc1ccc(-c2ccnc([N+](=O)[O-])n2)cc1[N+](=O)[O-] + O (water)    nitration of the aromatic ring with nitric acid        -23.6                         -22.0          16.1
COc1ccc(-c2ccnc([N+](=O)[O-])n2)cc1 + ClCl (chlorine) -> O=[N+]([O-])c1nccc(-c2ccc(OCCl)cc2)n1 + Cl (hydrogen chloride)             chlorination of a saturated carbon                     -29.3                         -28.3          20.8
COc1ccc(-c2ccnc([N+](=O)[O-])n2)cc1 + ClCl (chlorine) -> COc1ccc(-c2cc(Cl)nc([N+](=O)[O-])n2)cc1 + Cl (hydrogen chloride)           chlorination of the aromatic ring                      -29.5                         -28.8          21.1
CS(=O)(=O)COC(=O)OCCC#N + O (water) -> CS(=O)(=O)COC(=O)O + N#CCCO                                                                  hydrolysis of the C(=O)-O bond                         3.6                           1.0            -0.8
CS(=O)(=O)COC(=O)OCCC#N + ClCl (chlorine) -> N#CCCOC(=O)OCS(=O)(=O)CCl + Cl (hydrogen chloride)                                     chlorination of a saturated carbon                     -21.7                         -21.2          15.5
CS(=O)(=O)COC(=O)OCCC#N + ClCl (chlorine) -> CS(=O)(=O)COC(=O)OCC(Cl)C#N + Cl (hydrogen chloride)                                   chlorination of a saturated carbon                     -20.7                         -20.0          14.7
CS(=O)(=O)COC(=O)OCCC#N + O (water) -> CS(=O)(=O)CO + N#CCCOC(=O)O                                                                  hydrolysis of the C(=O)-O bond                         -0.5                          -2.9           2.1
CC#Cc1ccc(C2CC2)cc1 + ClCl (chlorine) -> CC#Cc1ccc(C2CC2Cl)cc1 + Cl (hydrogen chloride)                                             chlorination of a saturated carbon                     -27.4                         -27.1          19.8
CC#Cc1ccc(C2CC2)cc1 + O[N+](=O)[O-] (nitric acid) -> CC#Cc1ccc(C2CC2)c([N+](=O)[O-])c1 + O (water)                                  nitration of the aromatic ring with nitric acid        -27.4                         -26.0          19.0
CC#Cc1ccc(C2CC2)cc1 + C (methane) -> C#Cc1ccc(C2CC2)cc1 + CC (ethane)                                                               exchange of groups with methane                        7.1                           7.3            -5.3
CC#Cc1ccc(C2CC2)cc1 + [H][H] (hydrogen) -> CC#Cc1ccc(C(C)C)cc1                                                                      opening of the three-membered ring with hydrogen       -36.5                         -28.7          21.0
NC(Cc1ccccc1)C(=O)NCO + O[N+](=O)[O-] (nitric acid) -> NC(Cc1ccc([N+](=O)[O-])cc1)C(=O)NCO + O (water)                              nitration of the aromatic ring with nitric acid        -30.0                         -28.9          21.2
NC(Cc1ccccc1)C(=O)NCO + ClCl (chlorine) -> NC(Cc1ccccc1Cl)C(=O)NCO + Cl (hydrogen chloride)                                         chlorination of the aromatic ring                      -29.1                         -28.8          21.1
NC(Cc1ccccc1)C(=O)NCO + C (methane) -> CC(N)C(=O)NCO + Cc1ccccc1 (toluene)                                                          exchange of groups with methane                        4.0                           0.2            -0.1
NC(Cc1ccccc1)C(=O)NCO + ClCl (chlorine) -> NC(Cc1ccc(Cl)cc1)C(=O)NCO + Cl (hydrogen chloride)                                       chlorination of the aromatic ring                      -29.2                         -29.0          21.3
C#CC(N)CF + [H][H] (hydrogen) -> C=CC(N)CF                                                                                          hydrogenation of the C#C bond to C=C                   -42.6                         -33.7          24.7
C#CC(N)CF + C (methane) -> C#CC (propyne) + NCCF                                                                                    exchange of groups with methane                        1.9                           0.7            -0.5
C#CC(N)CF + ClCl (chlorine) -> C#CC(N)C(F)Cl + Cl (hydrogen chloride)                                                               chlorination of a saturated carbon                     -30.3                         -29.6          21.7
C#CC(N)CF + ClCl (chlorine) -> C#CC(N)(Cl)CF + Cl (hydrogen chloride)                                                               chlorination of a saturated carbon                     -31.1                         -30.2          22.2
CCCC#CCC=O + CN (methylamine) -> CCCC#CCC=NC + O (water)                                                                            imine formation with methylamine                       -5.1                          -3.5           2.5
CCCC#CCC=O + OO (hydrogen peroxide) -> CCCC#CCC(=O)O + O (water)                                                                    oxidation of the C(=O)-H group with hydrogen peroxide  -87.9                         -86.0          63.1
CCCC#CCC=O + C#N (hydrogen cyanide) -> CCCC#CCC(O)C#N                                                                               addition of hydrogen cyanide to the carbonyl group     -15.5                         -3.6           2.6
CCCC#CCC=O + [H][H] (hydrogen) -> CCCC#CCCO                                                                                         hydrogenation of the C=O bond                          -19.2                         -10.0          7.3
N#Cc1ccc(CC(O)Cl)cc1 + ClCl (chlorine) -> N#Cc1ccc(CC(O)Cl)cc1Cl + Cl (hydrogen chloride)                                           chlorination of the aromatic ring                      -27.1                         -26.8          19.7
N#Cc1ccc(CC(O)Cl)cc1 + C (methane) -> CC(O)Cl + Cc1ccc(C#N)cc1                                                                      exchange of groups with methane                        1.8                           -1.3           1.0
N#Cc1ccc(CC(O)Cl)cc1 + O[N+](=O)[O-] (nitric acid) -> N#Cc1ccc(CC(O)Cl)c([N+](=O)[O-])c1 + O (water)                                nitration of the aromatic ring with nitric acid        -25.7                         -23.7          17.4
N#Cc1ccc(CC(O)Cl)cc1 + O (water) -> N#Cc1ccc(CC(O)O)cc1 + Cl (hydrogen chloride)                                                    exchange of chlorine for hydroxyl                      -0.9                          -0.5           0.4